Calculated geometry and vibrations (gas phase, Å, at the energy minimum)

**CC(C)(CC(=O)O)C(N)=O, C6H11NO3**

21
C6H11NO3
C 0.4298 -0.1594 -1.2904
H 0.2548 -2.2097 -1.4554
H -0.6741 1.9768 -0.1779
C -0.3226 -0.1416 0.0417
H -1.8230 -1.5876 -0.6185
C 0.3341 -1.0923 1.0468
H 1.3909 -0.8648 1.1830
N 0.5694 -1.3622 -1.8840
H -2.2569 0.0951 -0.9289
O 1.9290 2.0542 0.3437
C 0.9504 1.7682 1.2101
O 1.1132 1.8822 2.3961
H -0.1561 -0.9888 2.0142
H -1.0879 1.3149 1.4119
H 1.6201 1.8381 -0.5573
H 1.0735 -1.4059 -2.7508
C -1.7707 -0.5751 -0.2201
H 0.2434 -2.1335 0.7366
C -0.3577 1.2887 0.6064
O 0.8698 0.8547 -1.8219
H -2.3295 -0.5521 0.7147

Frequencies (harmonic, cm-1): 27, 83, 122, 196, 224, 243, 250, 265, 292, 332, 340, 365, 437, 508, 562, 577, 612, 702, 775, 780, 838, 883, 899, 954, 964, 1002, 1046, 1100, 1143, 1188, 1252, 1261, 1319, 1350, 1393, 1411, 1436, 1444, 1476, 1489, 1497, 1510, 1517, 1630, 1722, 1827, 3037, 3039, 3068, 3114, 3119, 3121, 3125, 3132, 3522, 3613, 3753
Zero-point energy: 459.9 kJ/mol
Entropy at 298.15 K (vibrations below 60 cm^-1 counted as 60): 422.3 J/(mol K)
Rotational constants (GHz): 1.991, 1.070, 0.868

**CC(C)(CC(=O)O)C1CC1, C8H14O2**

24
C8H14O2
H 0.1641 -0.6623 1.9222
H -3.5925 -0.4547 -0.0828
H -0.3475 -2.1849 0.4254
H -0.8696 2.0218 1.1122
H -0.1639 -0.1215 -1.8626
C 0.3915 0.5653 0.1279
O -2.2592 -0.1658 1.7137
C 1.4048 1.5875 -0.3867
C 1.1906 -1.6516 -1.0837
H 1.8380 -0.4693 1.3687
H -1.2047 1.8254 -0.6175
C -2.0867 0.3656 0.6465
O -2.9217 0.1656 -0.3961
H 1.0059 0.8581 2.1668
H 1.1000 1.9862 -1.3551
H 1.9829 -1.7531 -0.3578
H 1.5074 2.4206 0.3101
C 0.8739 0.0274 1.4728
H 1.4556 -1.9527 -2.0856
C -0.2153 -1.9154 -0.6114
H -0.9005 -2.3936 -1.2947
H 2.3816 1.1186 -0.5057
C -0.9580 1.2971 0.3024
C 0.2233 -0.5142 -0.9289

Frequencies (harmonic, cm-1): 53, 58, 85, 164, 219, 245, 268, 274, 304, 343, 384, 432, 468, 489, 580, 638, 684, 756, 794, 839, 872, 900, 933, 948, 961, 964, 993, 1038, 1052, 1079, 1096, 1140, 1147, 1195, 1203, 1230, 1234, 1242, 1317, 1332, 1394, 1403, 1409, 1434, 1471, 1483, 1492, 1500, 1514, 1521, 1522, 1809, 3026, 3044, 3061, 3103, 3109, 3112, 3120, 3135, 3141, 3150, 3153, 3232, 3244, 3764
Zero-point energy: 552.1 kJ/mol
Entropy at 298.15 K (vibrations below 60 cm^-1 counted as 60): 426.1 J/(mol K)
Rotational constants (GHz): 1.755, 1.106, 0.921

**CC(C)(CC(=O)O)Cc1ccccc1, C12H16O2**

30
C12H16O2
H 2.2104 -0.6829 1.3944
O 1.3992 -2.6436 2.4967
C -1.5319 2.9545 -1.1811
H -0.5133 1.5086 -2.3919
C -2.2884 2.1793 0.9634
H -1.1103 -1.4544 -0.2957
C 1.8622 0.1502 -1.0413
C 0.4973 -1.7872 1.9717
H 0.7075 0.2509 1.4706
C 1.1462 -0.6992 1.1654
C 0.9654 -0.8787 -0.3567
H 0.8890 -3.3055 2.9814
C 1.4057 -2.2807 -0.7736
H 2.9089 -0.0395 -0.8000
H -1.8533 0.1239 1.4224
H -0.5507 -0.8853 -1.8618
C -1.0024 1.6961 -1.4442
C -1.0982 0.6651 -0.5076
H 0.7543 -3.0463 -0.3494
O -0.6879 -1.9280 2.1448
H 2.4259 -2.4836 -0.4458
C -0.5063 -0.6908 -0.7871
C -1.7566 0.9214 0.6972
H -2.7974 2.3581 1.9004
H -1.4484 3.7389 -1.9204
C -2.1740 3.2011 0.0275
H 1.6166 1.1644 -0.7281
H 1.3706 -2.3772 -1.8591
H -2.5900 4.1773 0.2330
H 1.7497 0.0931 -2.1251

Frequencies (harmonic, cm-1): 34, 54, 76, 94, 126, 158, 239, 255, 263, 281, 300, 347, 373, 410, 417, 428, 456, 504, 578, 610, 629, 645, 712, 719, 759, 818, 836, 869, 900, 907, 915, 940, 948, 962, 996, 1011, 1018, 1021, 1039, 1052, 1098, 1132, 1164, 1174, 1202, 1208, 1233, 1240, 1282, 1295, 1325, 1344, 1365, 1371, 1398, 1405, 1424, 1485, 1485, 1488, 1494, 1500, 1509, 1519, 1534, 1630, 1653, 1803, 3026, 3028, 3034, 3065, 3093, 3101, 3104, 3109, 3115, 3123, 3168, 3178, 3187, 3194, 3205, 3762
Zero-point energy: 675.6 kJ/mol
Entropy at 298.15 K (vibrations below 60 cm^-1 counted as 60): 480.9 J/(mol K)
Rotational constants (GHz): 1.217, 0.454, 0.369

**CC(C)(CC(F)(F)F)c1ccccc1, C11H13F3**

27
C11H13F3
C -0.0133 -0.5023 -0.3998
H 0.4808 -1.8777 1.8846
C 1.1790 -0.6298 -1.1198
H 1.6619 1.4014 0.6034
C 0.6760 1.4435 1.0645
C -1.1910 -0.9248 -1.0131
H 0.0176 -1.9774 -4.0049
C 0.8931 -0.8694 1.8835
F -0.4051 2.3244 -0.8615
H -1.7725 -0.9175 1.7508
C -1.3724 0.0921 1.6629
C -0.0486 2.5863 0.3979
H 0.9286 -0.5092 2.9126
C 0.0149 0.0522 1.0234
C 0.0096 -1.5694 -3.0042
H -2.1345 -0.8412 -0.4955
H -2.0794 0.6950 1.0983
F 0.7400 3.6726 0.3663
F -1.1625 2.9444 1.0544
H 0.8170 1.7458 2.1033
H 2.1159 -0.3174 -0.6775
H 1.9125 -0.9227 1.5042
H 2.1305 -1.2335 -2.9393
H -1.3011 0.5128 2.6659
C -1.1810 -1.4536 -2.3018
H -2.1102 -1.7722 -2.7530
C 1.1941 -1.1523 -2.4055

Frequencies (harmonic, cm-1): 21, 50, 64, 151, 170, 219, 261, 274, 279, 301, 340, 360, 394, 413, 421, 466, 518, 541, 550, 589, 628, 682, 712, 730, 778, 846, 856, 875, 926, 933, 960, 988, 993, 1005, 1018, 1034, 1052, 1102, 1106, 1140, 1154, 1175, 1212, 1216, 1244, 1285, 1300, 1324, 1350, 1362, 1403, 1407, 1431, 1476, 1480, 1495, 1498, 1511, 1526, 1537, 1630, 1653, 3033, 3043, 3064, 3110, 3115, 3120, 3123, 3138, 3172, 3183, 3193, 3206, 3214
Zero-point energy: 575.0 kJ/mol
Entropy at 298.15 K (vibrations below 60 cm^-1 counted as 60): 466.7 J/(mol K)
Rotational constants (GHz): 1.060, 0.497, 0.445